Computed conformers (gas phase, atoms numbered as in the SMILES, hydrogens last, ±0.004 eV)

OCCc1nccc(-c2cccs2)n1:

conformer: shape | energy above the lowest (eV)
1: H15-O1-C2-C3 -64°; O1-C2-C3-C4 68°; C2-C3-C4-N5 167°; C7-C8-C9-C10 1°; hydrogen bond O1-H···N14 2.13 Å | 0.000
2: H15-O1-C2-C3 -59°; O1-C2-C3-C4 70°; C2-C3-C4-N5 155°; C7-C8-C9-C10 1°; hydrogen bond O1-H···N14 2.11 Å | 0.002
3: H15-O1-C2-C3 -51°; O1-C2-C3-C4 71°; C2-C3-C4-N5 -42°; C7-C8-C9-C10 4°; hydrogen bond O1-H···N5 2.04 Å | 0.002
4: H15-O1-C2-C3 57°; O1-C2-C3-C4 -70°; C2-C3-C4-N5 -150°; C7-C8-C9-C10 0°; hydrogen bond O1-H···N14 2.09 Å | 0.004
5: H15-O1-C2-C3 -59°; O1-C2-C3-C4 69°; C2-C3-C4-N5 -26°; C7-C8-C9-C10 177°; hydrogen bond O1-H···N5 2.07 Å | 0.021

C=C[C@H](C)S/C=C/c1ccccc1:

1: C1-C2-C3-C4 -128°; C2-C3-S5-C6 -62°; C3-S5-C6-C7 -147°; C6-C7-C8-C9 -166° | 0.000
2: C1-C2-C3-C4 8°; C2-C3-S5-C6 64°; C3-S5-C6-C7 145°; C6-C7-C8-C9 166° | 0.013
3: C1-C2-C3-C4 5°; C2-C3-S5-C6 58°; C3-S5-C6-C7 -173°; C6-C7-C8-C9 -166° | 0.056

NN[C@H]1[C@H]2CCNC[C@H]2[C@H]1SCc1ccc(S)nn1:

1: H20-N1-N2-C3 -163°; N1-N2-C3-C4 85°; C9-C10-S11-C12 -165°; C10-S11-C12-C13 -71°; S11-C12-C13-C14 -77° | 0.000
2: H20-N1-N2-C3 85°; N1-N2-C3-C4 173°; C9-C10-S11-C12 -96°; C10-S11-C12-C13 59°; S11-C12-C13-C14 -103°; hydrogen bond N2-H···N7 2.19 Å | 0.025
3: H20-N1-N2-C3 143°; N1-N2-C3-C4 88°; C9-C10-S11-C12 -74°; C10-S11-C12-C13 -63°; S11-C12-C13-C14 -67°; hydrogen bond N2-H···N7 2.13 Å | 0.027
4: H20-N1-N2-C3 165°; N1-N2-C3-C4 75°; C9-C10-S11-C12 -169°; C10-S11-C12-C13 -69°; S11-C12-C13-C14 -77°; hydrogen bond N2-H···N7 2.15 Å | 0.055
5: H20-N1-N2-C3 85°; N1-N2-C3-C4 63°; C9-C10-S11-C12 177°; C10-S11-C12-C13 49°; S11-C12-C13-C14 -95° | 0.094

CN(C)CNS(=O)(=O)Cn1nnnc1CO:

1: C1-N2-C4-N5 -64°; N2-C4-N5-S6 -123°; C4-N5-S6-O7 176°; N5-S6-C9-N10 -57°; S6-C9-N10-N11 88°; hydrogen bond O16-H···O7 1.96 Å | 0.000
2: C1-N2-C4-N5 67°; N2-C4-N5-S6 110°; C4-N5-S6-O7 8°; N5-S6-C9-N10 -29°; S6-C9-N10-N11 -64°; hydrogen bond O16-H···N2 1.81 Å | 0.000
3: C1-N2-C4-N5 160°; N2-C4-N5-S6 -72°; C4-N5-S6-O7 -169°; N5-S6-C9-N10 73°; S6-C9-N10-N11 -88° | 0.022
4: C1-N2-C4-N5 64°; N2-C4-N5-S6 -123°; C4-N5-S6-O7 178°; N5-S6-C9-N10 -59°; S6-C9-N10-N11 90° | 0.075
5: C1-N2-C4-N5 165°; N2-C4-N5-S6 141°; C4-N5-S6-O7 179°; N5-S6-C9-N10 57°; S6-C9-N10-N11 -89° | 0.104

NCNC(=O)OCO:

1: H9-N1-C2-N3 62°; N1-C2-N3-C4 -69°; C2-N3-C4-O5 -3°; N3-C4-O6-C7 -178°; C4-O6-C7-O8 -68°; hydrogen bond O8-H···O5 2.17 Å | 0.000
2: H9-N1-C2-N3 62°; N1-C2-N3-C4 -70°; C2-N3-C4-O5 172°; N3-C4-O6-C7 -177°; C4-O6-C7-O8 -68°; hydrogen bond O8-H···O5 2.17 Å | 0.049
3: H9-N1-C2-N3 76°; N1-C2-N3-C4 -79°; C2-N3-C4-O5 -13°; N3-C4-O6-C7 176°; C4-O6-C7-O8 68°; hydrogen bond O8-H···O5 2.18 Å | 0.059
4: H9-N1-C2-N3 57°; N1-C2-N3-C4 72°; C2-N3-C4-O5 -174°; N3-C4-O6-C7 179°; C4-O6-C7-O8 -67°; hydrogen bond O8-H···O5 2.17 Å | 0.062

C=C(/C=C\S(C)(=O)=O)CC#N:

1: C1-C2-C3-C4 -90°; C3-C4-S5-C6 81°; C1-C2-C9-C10 -4° | 0.000
2: C1-C2-C3-C4 -52°; C3-C4-S5-C6 -56°; C1-C2-C9-C10 117° | 0.005
3: C1-C2-C3-C4 -89°; C3-C4-S5-C6 85°; C1-C2-C9-C10 -122° | 0.014
4: C1-C2-C3-C4 -64°; C3-C4-S5-C6 -158°; C1-C2-C9-C10 -129° | 0.035